## Proton affinities (computed, gas phase, 298.15 K, ±2 kJ/mol)

### CCc1cc(-c2ccccc2)ccn1

ion formed: atom | proton affinity (kJ/mol)
- CCc1cc(-c2ccccc2)cc[nH+]1: N | 973.2

### COc1cccc(C(=O)OCS)c1

- COc1cccc(C(=[OH+])OCS)c1: O | 847.6
- COc1cccc(C(=O)OC[SH2+])c1: S | 789.2
- C[OH+]c1cccc(C(=O)OCS)c1: O | 773.1
- COc1cccc(C(=O)[OH+]CS)c1: O | 767.2